# Dissociation curves (computed, gas phase, molecules kept rigid in the shapes that they have in contact, zero with the same shapes far apart, ±0.4 kJ/mol)

## [C-]#[N+]CCN and pyrrole, c1cc[nH]c1, N···H

distance (Å): energy (kJ/mol)
1.65: -15
1.85: -30
2.05: -34
2.25: -32
2.45: -28
2.75: -22
3.05: -16
3.55: -9
4.05: -6
5.05: -2
6.05: -1
8.05: 0

## tetrahydrofuran, C1CCOC1 and nitrogen, N#N, O···N

2.84: -2
3.04: -5
3.24: -6
3.44: -6
3.64: -5
3.94: -4
4.24: -3
4.74: -2
5.24: -1
6.24: 0
7.24: 0
9.24: 0

## O=C(C[SiH3])NO and acetylene, C#C, N···C

2.75: -6
2.95: -16
3.15: -18
3.35: -17
3.55: -14
3.85: -11
4.15: -8
4.65: -5
5.15: -3
6.15: -1
7.15: -1
9.15: 0

## OCOB(O)O and methanol, CO, H···O

1.57: -29
1.77: -45
1.97: -48
2.17: -46
2.37: -42
2.67: -34
2.97: -27
3.47: -18
3.97: -12
4.97: -6
5.97: -3
7.97: -1